## Heats of reaction, calculated (gas phase, 298.15 K, ±0.9 kcal/mol)

{"reaction": "OCOc1cccc(Cc2ccccc2)c1 + ClCl -> OCOc1cc(Cl)cc(Cc2ccccc2)c1 + Cl", "type": "chlorination of the aromatic ring", "reaction_enthalpy_kcal_per_mol": -29.6}
{"reaction": "OCOc1cccc(Cc2ccccc2)c1 + C -> Cc1cccc(OCO)c1 + Cc1ccccc1", "type": "exchange of groups with methane", "reaction_enthalpy_kcal_per_mol": 2.8}
{"reaction": "OCOc1cccc(Cc2ccccc2)c1 + ClCl -> OCOc1cccc(Cc2ccccc2)c1Cl + Cl", "type": "chlorination of the aromatic ring", "reaction_enthalpy_kcal_per_mol": -28.0}
{"reaction": "OCOc1cccc(Cc2ccccc2)c1 + O[N+](=O)[O-] -> O=[N+]([O-])c1c(Cc2ccccc2)cccc1OCO + O", "type": "nitration of the aromatic ring with nitric acid", "reaction_enthalpy_kcal_per_mol": -26.3}